Computed bonds broken and formed (isolated molecules, 298.15 K, bond dissociation enthalpies in kcal/mol, machine-learned potential, ±0.5 kcal/mol):

CCC(=O)NCC#N + Br → N#CCBr + CCC(N)=O: ΔH 2.5 kcal/mol
  broken: C-N in CCC(=O)NCC#N 84.8, Br-H in Br 87.2
  formed: C-Br in N#CCBr 58.0, N-H in CCC(N)=O 111.5